# Conformers, calculated (isolated molecules, atoms numbered as in the SMILES, hydrogens last, ±0.1 kcal/mol)

## C[C@@H]1CCO[C@H](NS(=O)(=O)c2cccc(C(F)F)c2)O1

| conformer | shape | ΔE (kcal/mol) |
| --- | --- | --- |
| 1 | O5-C6-N7-S8 80°; C6-N7-S8-O9 46°; N7-S8-C11-C12 -92°; C14-C15-C16-F17 145°; C1 on C2 equatorial; N7 on C6 equatorial | 0.00 |
| 2 | O5-C6-N7-S8 79°; C6-N7-S8-O9 177°; N7-S8-C11-C12 -89°; C14-C15-C16-F17 107°; C1 on C2 equatorial; N7 on C6 equatorial | 0.05 |
| 3 | O5-C6-N7-S8 79°; C6-N7-S8-O9 43°; N7-S8-C11-C12 92°; C14-C15-C16-F17 -74°; C1 on C2 equatorial; N7 on C6 equatorial | 0.55 |
| 4 | O5-C6-N7-S8 160°; C6-N7-S8-O9 -178°; N7-S8-C11-C12 84°; C14-C15-C16-F17 17°; C1 on C2 equatorial; N7 on C6 equatorial | 0.65 |
| 5 | O5-C6-N7-S8 108°; C6-N7-S8-O9 -28°; N7-S8-C11-C12 69°; C14-C15-C16-F17 -88°; C1 on C2 equatorial; N7 on C6 equatorial | 2.22 |

## C[C@@]12CSCC[C@@H]1CCSCC[C@]2(Cl)/C=C/C1CCCCCCC1

| conformer | shape | ΔE (kcal/mol) |
| --- | --- | --- |
| 1 | C12-C13-C15-C16 8°; C15-C16-C17-C18 -137° | 0.00 |
| 2 | C12-C13-C15-C16 103°; C15-C16-C17-C18 2° | 1.02 |
| 3 | C12-C13-C15-C16 121°; C15-C16-C17-C18 134° | 1.40 |
| 4 | C12-C13-C15-C16 129°; C15-C16-C17-C18 -113° | 1.47 |
| 5 | C12-C13-C15-C16 -1°; C15-C16-C17-C18 110° | 1.83 |

## CN[C@@](Cc1cc(N(C)C)ccc1C)(NC(F)F)[C@]1(SC)CS1

| conformer | shape | ΔE (kcal/mol) |
| --- | --- | --- |
| 1 | C1-N2-C3-C4 29°; N2-C3-C4-C5 66°; C3-C4-C5-C6 -18°; C6-C7-N8-C9 21°; N2-C3-N15-C16 8° | 0.00 |
| 2 | C1-N2-C3-C4 166°; N2-C3-C4-C5 52°; C3-C4-C5-C6 82°; C6-C7-N8-C9 162°; N2-C3-N15-C16 11° | 0.14 |
| 3 | C1-N2-C3-C4 178°; N2-C3-C4-C5 175°; C3-C4-C5-C6 87°; C6-C7-N8-C9 -18°; N2-C3-N15-C16 12° | 0.65 |
| 4 | C1-N2-C3-C4 70°; N2-C3-C4-C5 75°; C3-C4-C5-C6 86°; C6-C7-N8-C9 15°; N2-C3-N15-C16 -43° | 1.25 |
| 5 | C1-N2-C3-C4 60°; N2-C3-C4-C5 151°; C3-C4-C5-C6 94°; C6-C7-N8-C9 -19°; N2-C3-N15-C16 -177° | 3.31 |

## COC[C@@H](CF)N=O

| conformer | shape | ΔE (kcal/mol) |
| --- | --- | --- |
| 1 | C1-O2-C3-C4 -177°; O2-C3-C4-C5 63°; C3-C4-C5-F6 58°; C3-C4-N7-O8 -3° | 0.00 |
| 2 | C1-O2-C3-C4 178°; O2-C3-C4-C5 61°; C3-C4-C5-F6 -176°; C3-C4-N7-O8 111° | 0.64 |
| 3 | C1-O2-C3-C4 176°; O2-C3-C4-C5 175°; C3-C4-C5-F6 -177°; C3-C4-N7-O8 122° | 0.85 |
| 4 | C1-O2-C3-C4 -77°; O2-C3-C4-C5 -42°; C3-C4-C5-F6 -167°; C3-C4-N7-O8 80° | 1.30 |
| 5 | C1-O2-C3-C4 -177°; O2-C3-C4-C5 61°; C3-C4-C5-F6 50°; C3-C4-N7-O8 119° | 1.49 |